## Acidities, computed (gas phase, 298.15 K, ±2 kJ/mol)

### C=CCC=CCOS(C)(=O)=O

{"ion_formed": "C=CCC=CCOS([CH2-])(=O)=O", "atom": "C", "deprotonation_enthalpy_kj_per_mol": 1516}

### COCCC(CC(=O)O)(OC)OC

{"ion_formed": "COCCC(CC(=O)[O-])(OC)OC", "atom": "O", "deprotonation_enthalpy_kj_per_mol": 1420}
{"ion_formed": "COCCC([CH-]C(=O)O)(OC)OC", "atom": "C", "deprotonation_enthalpy_kj_per_mol": 1508}

### CC(=O)ON=CO

{"ion_formed": "CC(=O)ON=C[O-]", "atom": "O", "deprotonation_enthalpy_kj_per_mol": 1401}
{"ion_formed": "[CH2-]C(=O)ON=CO", "atom": "C", "deprotonation_enthalpy_kj_per_mol": 1521}